**Electron affinities of radicals (computed, gas phase, 298.15 K, from a machine-learned potential, ±2 kJ/mol)**

radical	anion	electron affinity (kJ/mol)
C=CCC=N[CH]C(=O)OC	C=CCC=N[CH-]C(=O)OC	174.0
C=CCC=NC[CH]C(=O)O	C=CCC=NC[CH-]C(=O)O	192.0
C=CCC=NCCC([O])=O	C=CCC=NCCC(=O)[O-]	339.4